**Geometry, computed (gas phase, Å, at the energy minimum)**

**COc1ccc(C(CC(C)=O)(OC)OC)cc1, C13H18O4**

Rotational constants (GHz): 0.765, 0.310, 0.263

35
C13H18O4
C 0.1256 -0.2581 -0.2447
H -0.6906 2.5378 -3.1149
H -2.2678 1.0186 0.0056
H 1.9169 0.7758 -0.8040
H 3.2503 -0.1250 1.0908
H 1.0408 -2.1397 4.3508
O -1.6877 -0.5686 -1.8264
O -0.2987 3.4535 -0.8152
H 0.0516 3.3705 1.6802
C -0.4867 1.5071 -3.4013
C 0.2971 -1.6384 1.7425
H -1.9245 -2.3394 -2.7541
H -0.3633 -2.1737 -1.9177
O 2.4448 -1.6981 2.8866
H -0.1736 -2.3171 2.4367
C -0.6413 2.5919 1.3774
C 1.6320 -1.2671 1.8869
H -0.2950 1.6168 1.7212
O 0.1228 0.7996 -2.3290
H -2.2362 1.8938 -1.5318
C 2.2124 -0.3974 0.9628
H -1.4791 -1.4158 0.5642
H 1.5610 -3.5174 3.3490
H 0.2324 1.4927 -4.2151
C -0.7443 0.3570 -1.3263
C 1.4661 0.1002 -0.0926
H 2.6750 -2.8104 4.5390
C -0.4429 -1.1258 0.6787
H -0.6381 -1.3288 -3.4524
H -1.6174 2.7695 1.8327
C -0.7944 2.5932 -0.1197
C 1.8853 -2.5924 3.8282
H -1.4059 1.0164 -3.7237
C -1.6182 1.4789 -0.7374
C -1.1085 -1.6600 -2.5269

**COC(=O)c1ncc(C(F)(F)F)nc1OC(F)(F)F, C8H4F6N2O3**

Rotational constants (GHz): 0.453, 0.280, 0.188

23
C8H4F6N2O3
H -2.8702 0.3062 -1.6056
C 0.1678 -4.0061 1.4387
C -0.3710 -0.5830 0.2620
H 0.0042 -4.8831 0.8250
F -1.5589 3.7800 -1.3293
F -0.6103 2.8930 -3.0444
C -1.9146 0.3742 -1.1103
C -1.4932 2.6783 -2.0724
C 0.0206 -1.7048 1.1798
H 1.2000 -3.9507 1.7729
F 3.5406 1.3320 1.3601
F -2.6886 2.4933 -2.6380
O 0.4078 -1.5278 2.3038
O -0.1374 -2.8862 0.5926
N -1.5349 -0.6671 -0.3560
H -0.4911 -4.0079 2.3024
C 2.4777 1.6268 0.6397
F 2.8603 1.8596 -0.6045
O 1.6472 0.5394 0.7291
C 0.4415 0.5576 0.1014
C -1.1036 1.4825 -1.2378
N 0.0868 1.5746 -0.6379
F 1.9191 2.7192 1.1288

**NC(=O)[C@@H]1C[C@@H](N)OC[C@@H]2CCCN[C@]2(/C=N\O)N1, C11H21N5O3**

Rotational constants (GHz): 0.467, 0.375, 0.238

40
C11H21N5O3
H 1.7596 -1.3688 1.5654
N -2.6914 0.5176 2.3222
C -0.1365 0.7604 -0.3729
C 0.3071 -0.3231 -1.3793
O -3.0814 -1.7059 2.2336
H 2.6434 1.0172 -2.2066
C 1.6997 1.4293 -2.5687
C 1.4565 -1.1781 -0.8407
H -2.0720 3.6670 0.8857
H -2.2698 1.3105 1.8701
C -1.4772 1.3297 -0.8626
H 2.1311 -0.5619 -0.2428
N -2.1456 2.3171 -0.4089
N 0.9102 1.7756 -0.3035
H 1.0166 -0.4525 -3.4035
C 1.1908 2.4493 -1.5688
H -0.5293 -1.0047 -1.5541
C -2.3791 -0.7532 1.9515
N 1.7220 -3.4015 1.8774
H -0.2913 0.9159 1.6757
H 0.3070 2.9581 -1.9822
H -1.9767 0.8609 -1.7043
H -0.8065 -2.9672 1.9443
H -0.2344 0.7507 -3.1787
H 1.9441 3.2109 -1.3727
H 0.6402 2.4638 0.3862
H 1.1523 -4.2110 1.6689
H 2.0138 -1.5762 -1.6920
O 1.0101 -2.3006 -0.0975
H 1.8916 1.9072 -3.5297
H -3.6092 0.6371 2.7139
H -0.1183 -1.7433 3.0002
C 0.6639 0.3238 -2.7235
C -1.0595 -0.9650 1.2106
H -1.3412 -1.3936 0.2501
C 1.1222 -2.2213 1.3308
N -0.2350 0.2048 0.9635
C -0.2508 -2.0293 1.9551
H 2.6329 -3.5555 1.4674
O -1.5099 2.9059 0.7202

**NC(=O)[C@@H]1C[C@H](N)OC[C@@H]2CCCN[C@@]2(/C=N/O)N1, C11H21N5O3**

Rotational constants (GHz): 0.462, 0.306, 0.255

40
C11H21N5O3
C -1.7252 0.4500 2.0644
C 1.0164 0.6889 -2.8273
C 0.0028 -2.0067 0.4188
H 0.8609 1.4511 -3.5896
H 2.8325 1.0978 -0.0955
H -1.9021 -1.4835 3.7943
C 2.2694 0.1736 -0.2025
H -2.7530 0.7749 2.2085
H 2.0871 0.4708 -2.8088
N 0.3354 1.0370 0.7946
C -1.7034 -1.0534 1.8344
H -0.2883 1.6277 -1.5706
H -0.5234 4.5715 1.1630
O 4.2150 -0.8004 0.0885
C -1.1045 1.2725 0.9375
N -0.3744 3.5832 1.0883
H -0.6888 -2.8100 0.1332
H -0.8094 -0.3411 -3.2977
C 0.7828 0.3362 -0.4162
C -1.4331 2.7552 1.1554
C 0.2486 -0.5845 -3.1603
H -2.2422 -1.3056 0.9160
H -1.0410 -0.6354 -0.8273
N -2.3702 -1.7039 2.9241
O -2.5812 3.1167 1.3493
H 0.9953 -2.4342 0.5292
H 1.4270 -1.9505 -1.9770
C 0.3961 -1.5979 -2.0320
H 0.6296 0.4692 1.5785
H -0.2347 -2.4699 -2.2183
H -1.1802 0.6591 2.9919
C -0.0043 -0.9651 -0.6981
O -0.3472 -1.5077 1.7012
H 0.5253 3.1853 0.8796
N 2.8399 -0.9593 -0.1360
H -2.3297 -2.7078 2.8089
H 4.5280 -1.7070 0.1255
N 0.6631 1.2779 -1.5347
H -1.6283 1.0256 0.0094
H 0.6093 -1.0003 -4.1025

**CC(=O)N[C@@]12CCC[C@H]1NC2, C8H14N2O**

Rotational constants (GHz): 1.715, 0.913, 0.800

25
C8H14N2O
N -2.1403 -0.5189 -0.4430
H -0.9809 -0.5926 -2.3153
H -1.2726 -1.9612 0.8420
C 1.0827 2.7006 -1.5840
H -3.0108 -1.0354 -0.4543
H 1.0393 -2.3450 0.4939
H -0.8493 0.8290 1.9815
C -0.8055 -0.2581 1.9949
H 2.0546 -0.9197 0.2451
C -0.0625 -0.6479 -0.2457
H -1.1295 -2.1659 -1.4592
N 0.1796 0.7836 -0.3984
H -0.6163 1.3824 -0.2475
H 0.8108 -1.5710 2.7206
H 0.5882 2.8684 -2.5402
C 1.0708 -1.2581 0.5529
H 0.5626 3.2661 -0.8140
C 0.6886 -0.7623 2.0023
H 2.1067 3.0513 -1.6706
C -1.2306 -0.8753 0.6809
C -1.0662 -1.0812 -1.3488
H 1.3497 0.0446 2.3091
H -1.3600 -0.6155 2.8598
C 1.1012 1.2163 -1.3072
O 1.8898 0.4658 -1.8547